# Bonds broken and formed, calculated (isolated molecules, 298.15 K, bond dissociation enthalpies in kJ/mol, ±1.9 kJ/mol)

CC(C)CCCC(N)=O + Cl → CC(C)C(Cl)CCC(N)=O + [H][H]
Broken: C-H in CC(C)CCCC(N)=O 415.4, Cl-H in Cl 431.1
Formed: C-Cl in CC(C)C(Cl)CCC(N)=O 363.3, H-H in [H][H] 435.4
ΔH = 846.5 - 798.7 = 47.8 kJ/mol

CCC1C=C1 + N → NCC1C=C1 + C
Broken: C-C in CCC1C=C1 355.3, N-H in N 448.6
Formed: C-N in NCC1C=C1 339.7, C-H in C 438.0
ΔH = 803.9 - 777.7 = 26.2 kJ/mol